A relaxed molecule, calculated positions (Å). Atoms in the order of the SMILES, hydrogens last

atom,x (Å),y (Å),z (Å)
C1,-2.086,1.754,-2.428
C2,-2.046,0.894,-1.408
C3,-3.274,0.166,-0.921
N4,-3.409,-1.209,-1.406
C5,-0.769,0.650,-0.667
O6,-0.567,-0.750,-0.528
C7,0.515,-1.118,0.209
C8,1.423,-0.325,0.783
C9,2.549,-0.866,1.566
C10,3.883,-0.167,1.527
C11,3.044,-0.106,2.769
H12,-3.021,1.993,-2.918
H13,-1.194,2.243,-2.794
H14,-4.163,0.719,-1.224
H15,-3.270,0.133,0.169
H16,-2.570,-1.722,-1.167
H17,-3.450,-1.198,-2.418
H18,-0.833,1.093,0.334
H19,0.081,1.100,-1.188
H20,0.572,-2.195,0.289
H21,1.363,0.753,0.693
H22,2.580,-1.946,1.639
H23,3.953,0.725,0.922
H24,4.774,-0.777,1.541
H25,3.365,-0.673,3.630
H26,2.549,0.826,2.997

Bonds of each atom but hydrogen, with their lengths:
C1: C2 1.335, H12 1.082, H13 1.081
C2: C1 1.335, C3 1.508, C5 1.496
C3: C2 1.508, N4 1.464, H14 1.090, H15 1.091
N4: C3 1.464, H16 1.012, H17 1.013
C5: C2 1.496, O6 1.421, H18 1.097, H19 1.094
O6: C5 1.421, C7 1.360
C7: O6 1.360, C8 1.335, H20 1.081
C8: C7 1.335, C9 1.474, H21 1.083
C9: C8 1.474, C10 1.507, C11 1.507, H22 1.083
C10: C9 1.507, C11 1.500, H23 1.080, H24 1.080
C11: C9 1.507, C10 1.500, H25 1.080, H26 1.080

Double bonds: C1=C2, C7=C8

SMILES: C=C(CN)CO/C=C/C1CC1